Effects of one substituent (calculated, isolated molecules, 298.15 K, from a machine-learned potential, ±0.5 kcal/mol)

Bond dissociation enthalpy

substituent,molecule,product,bond dissociation enthalpy (kcal/mol)
tert-butyl,CC(C)(C)N1CCN(C(=O)O)CC1,CC(C)(C)N1C[CH]N(C(=O)O)CC1 + [H],98.2
ethynyl,C#CN1CCN(C(=O)O)CC1,C#CN1C[CH]N(C(=O)O)CC1 + [H],95.3
formyl,O=CN1CCN(C(=O)O)CC1,O=CN1C[CH]N(C(=O)O)CC1 + [H],94.9
carboxy,O=C(O)N1CCN(C(=O)O)CC1,O=C(O)N1[CH]CN(C(=O)O)CC1 + [H],95.0
aminomethyl,NCN1CCN(C(=O)O)CC1,NCN1C[CH]N(C(=O)O)CC1 + [H],95.5
methylthio,CSN1CCN(C(=O)O)CC1,CSN1C[CH]N(C(=O)O)CC1 + [H],95.3
trifluoromethyl,O=C(O)N1CCN(C(F)(F)F)CC1,O=C(O)N1[CH]CN(C(F)(F)F)CC1 + [H],95.0
acetyl,CC(=O)N1CCN(C(=O)O)CC1,CC(=O)N1C[CH]N(C(=O)O)CC1 + [H],95.0
chloro,O=C(O)N1CCN(Cl)CC1,O=C(O)N1[CH]CN(Cl)CC1 + [H],95.1
amino,NN1CCN(C(=O)O)CC1,NN1C[CH]N(C(=O)O)CC1 + [H],97.0
acetamido,CC(=O)NN1CCN(C(=O)O)CC1,CC(=O)NN1C[CH]N(C(=O)O)CC1 + [H],95.7
methoxy,CON1CCN(C(=O)O)CC1,CON1C[CH]N(C(=O)O)CC1 + [H],94.6
vinyl,C=CN1CCN(C(=O)O)CC1,C=CN1C[CH]N(C(=O)O)CC1 + [H],94.4
fluoro,O=C(O)N1CCN(F)CC1,O=C(O)N1[CH]CN(F)CC1 + [H],94.7
acetoxy,CC(=O)ON1CCN(C(=O)O)CC1,CC(=O)ON1C[CH]N(C(=O)O)CC1 + [H],95.2
benzyl,O=C(O)N1CCN(Cc2ccccc2)CC1,O=C(O)N1[CH]CN(Cc2ccccc2)CC1 + [H],94.6
methoxycarbonyl,COC(=O)N1CCN(C(=O)O)CC1,COC(=O)N1C[CH]N(C(=O)O)CC1 + [H],94.8
hydroxymethyl,O=C(O)N1CCN(CO)CC1,O=C(O)N1[CH]CN(CO)CC1 + [H],94.8
H,O=C(O)N1CCNCC1,O=C(O)N1[CH]CNCC1 + [H],95.1
methyl,CN1CCN(C(=O)O)CC1,CN1C[CH]N(C(=O)O)CC1 + [H],95.0

Deprotonation enthalpy

substituent,molecule,product,deprotonation enthalpy (kcal/mol)
ethyl,CCC(O)C(=O)OCN,CC[C-](O)C(=O)OCN,367.4
carbamoyl,NCOC(=O)C(O)C(N)=O,NCOC(=O)[C-](O)C(N)=O,344.9
trifluoromethyl,NCOC(=O)C(O)C(F)(F)F,NCOC(=O)[C-](O)C(F)(F)F,354.3
dimethylamino,CN(C)C(O)C(=O)OCN,CN(C)[C-](O)C(=O)OCN,371.1
nitro,NCOC(=O)C(O)[N+](=O)[O-],NCOC(=O)[C-](O)[N+](=O)[O-],337.7
isopropyl,CC(C)C(O)C(=O)OCN,CC(C)[C-](O)C(=O)OCN,368.2
amino,NCOC(=O)C(N)O,NCOC(=O)[C-](N)O,373.1
ethynyl,C#CC(O)C(=O)OCN,C#C[C-](O)C(=O)OCN,351.6
methyl,CC(O)C(=O)OCN,C[C-](O)C(=O)OCN,367.9
aminomethyl,NCOC(=O)C(O)CN,NCOC(=O)[C-](O)CN,364.2
formyl,NCOC(=O)C(O)C=O,NCOC(=O)[C-](O)C=O,336.0
hydroxy,NCOC(=O)C(O)O,NCOC(=O)[C-](O)O,371.7
methylsulfonyl,CS(=O)(=O)C(O)C(=O)OCN,CS(=O)(=O)[C-](O)C(=O)OCN,345.8
methylthio,CSC(O)C(=O)OCN,CS[C-](O)C(=O)OCN,361.4
benzyl,NCOC(=O)C(O)Cc1ccccc1,NCOC(=O)[C-](O)Cc1ccccc1,366.8
methoxy,COC(O)C(=O)OCN,CO[C-](O)C(=O)OCN,374.8
cyclopropyl,NCOC(=O)C(O)C1CC1,NCOC(=O)[C-](O)C1CC1,368.5
acetyl,CC(=O)C(O)C(=O)OCN,CC(=O)[C-](O)C(=O)OCN,340.0
vinyl,C=CC(O)C(=O)OCN,C=C[C-](O)C(=O)OCN,354.6
hydroxymethyl,NCOC(=O)C(O)CO,NCOC(=O)[C-](O)CO,364.3